## Computed bonds broken and formed (isolated molecules, 298.15 K, bond dissociation enthalpies in kcal/mol, machine-learned potential, ±0.5 kcal/mol)

CC(=C=O)C(C)C + ClCl (chlorine) -> CC(=C=O)C(C)(C)Cl + Cl (hydrogen chloride); broken C-H in CC(=C=O)C(C)C 87.8, Cl-Cl in ClCl (chlorine) 57.8; formed C-Cl in CC(=C=O)C(C)(C)Cl 75.6, H-Cl in Cl (hydrogen chloride) 103.0; ΔH 145.6 - 178.6 = -33.0 kcal/mol